Bonds broken and formed, calculated (isolated molecules, 298.15 K, bond dissociation enthalpies in kJ/mol, machine-learned potential, ±3 kJ/mol)

O=C(Nc1ccccc1)c1c[nH]cn1 + Cl → O=C(Nc1cccc(Cl)c1)c1c[nH]cn1 + [H][H]: ΔH 61.2 kJ/mol
  broken: C-H in O=C(Nc1ccccc1)c1c[nH]cn1 471.3, Cl-H in Cl 431.1
  formed: C-Cl in O=C(Nc1cccc(Cl)c1)c1c[nH]cn1 405.8, H-H in [H][H] 435.4

O=C(Nc1ccccc1)c1ccc2cccnc2c1 + S → Sc1ccccc1 + NC(=O)c1ccc2cccnc2c1: ΔH 6.1 kJ/mol
  broken: C-N in O=C(Nc1ccccc1)c1ccc2cccnc2c1 456.3, S-H in S 380.5
  formed: C-S in Sc1ccccc1 366.4, N-H in NC(=O)c1ccc2cccnc2c1 464.3

O=C(Nc1ccccc1)c1ccc2nccc(OCCO)c2c1 + CCl → C + O=C(Nc1ccccc1)c1cc(Cl)c2nccc(OCCO)c2c1: ΔH -11.4 kJ/mol
  broken: H-C in O=C(Nc1ccccc1)c1ccc2nccc(OCCO)c2c1 481.7, C-Cl in CCl 349.7
  formed: H-C in C 438.0, C-Cl in O=C(Nc1ccccc1)c1cc(Cl)c2nccc(OCCO)c2c1 404.8